Vibrations (calculated, isolated molecules, harmonic):

NN(C(=O)c1ccns1)[C@@H]1CCCC[C@@H](Br)[C@H]1OC(F)(F)F, C12H15BrF3N3O2S:

Harmonic vibrations (cm^-1): 24, 31, 39, 45, 49, 63, 76, 104, 117, 140, 153, 174, 183, 196, 214, 232, 252, 275, 303, 350, 355, 379, 411, 418, 454, 462, 485, 509, 530, 551, 583, 608, 628, 636, 683, 696, 716, 739, 760, 790, 806, 840, 854, 858, 888, 897, 912, 928, 937, 964, 988, 1024, 1045, 1061, 1071, 1090, 1108, 1136, 1156, 1169, 1178, 1197, 1218, 1242, 1262, 1268, 1288, 1295, 1300, 1310, 1317, 1324, 1346, 1350, 1361, 1377, 1389, 1401, 1404, 1409, 1425, 1437, 1456, 1480, 1486, 1500, 1506, 1551, 1693, 1697, 3014, 3037, 3042, 3044, 3072, 3081, 3086, 3088, 3093, 3128, 3146, 3209, 3236, 3453, 3524
Zero-point energy: 735 kJ/mol
Entropy at 298.15 K (vibrations below 60 cm^-1 counted as 60): 637.8 J/(mol K)
Rotational constants (GHz): 0.262, 0.167, 0.151

NN(C(F)F)[C@@H]1CCC[C@@H]1C(=O)Nc1cnccc1Cl, C12H15ClF2N4O:

Harmonic vibrations (cm^-1): 18, 30, 41, 69, 73, 89, 112, 132, 151, 172, 195, 212, 235, 248, 274, 300, 314, 322, 352, 383, 418, 446, 448, 524, 570, 576, 595, 639, 691, 710, 722, 744, 759, 767, 784, 808, 835, 858, 865, 897, 904, 918, 951, 972, 984, 992, 1015, 1036, 1048, 1066, 1077, 1100, 1116, 1162, 1168, 1177, 1212, 1228, 1236, 1250, 1259, 1262, 1294, 1301, 1306, 1330, 1335, 1339, 1343, 1354, 1372, 1376, 1418, 1444, 1447, 1491, 1496, 1499, 1519, 1568, 1613, 1629, 1680, 1745, 3050, 3059, 3069, 3076, 3084, 3110, 3127, 3138, 3140, 3184, 3218, 3253, 3444, 3458, 3565
Zero-point energy: 726 kJ/mol
Entropy at 298.15 K (vibrations below 60 cm^-1 counted as 60): 581.0 J/(mol K)
Rotational constants (GHz): 0.485, 0.229, 0.168

NN(C(F)F)[C@@H]1CCC[C@H]1C(=O)Nc1cnccc1Cl, C12H15ClF2N4O:

Harmonic vibrations (cm^-1): 10, 18, 44, 55, 66, 82, 98, 127, 152, 172, 192, 206, 244, 274, 287, 298, 314, 327, 352, 377, 403, 442, 446, 524, 564, 570, 575, 590, 624, 636, 701, 725, 744, 759, 768, 835, 836, 857, 881, 890, 935, 948, 950, 971, 984, 1001, 1006, 1014, 1058, 1072, 1090, 1098, 1114, 1150, 1165, 1184, 1206, 1214, 1228, 1250, 1256, 1268, 1279, 1294, 1312, 1330, 1336, 1338, 1346, 1351, 1363, 1390, 1434, 1448, 1453, 1489, 1496, 1502, 1519, 1560, 1612, 1630, 1683, 1754, 3053, 3057, 3060, 3066, 3073, 3104, 3117, 3125, 3151, 3184, 3220, 3248, 3469, 3577, 3608
Zero-point energy: 725 kJ/mol
Entropy at 298.15 K (vibrations below 60 cm^-1 counted as 60): 586.9 J/(mol K)
Rotational constants (GHz): 0.486, 0.176, 0.163

NN(/C=N\[C@@H]1CCCNCC1)c1nnns1, C8H15N7S:

Harmonic vibrations (cm^-1): 25, 47, 50, 89, 110, 144, 149, 184, 228, 254, 294, 294, 306, 346, 359, 385, 429, 477, 509, 516, 539, 583, 586, 636, 662, 730, 738, 810, 827, 853, 876, 897, 906, 915, 936, 949, 953, 1011, 1043, 1048, 1056, 1080, 1087, 1121, 1155, 1202, 1232, 1244, 1260, 1278, 1278, 1287, 1313, 1326, 1329, 1347, 1356, 1369, 1387, 1399, 1407, 1423, 1436, 1481, 1487, 1494, 1506, 1512, 1525, 1531, 1694, 1710, 2963, 2971, 3030, 3030, 3032, 3044, 3052, 3077, 3079, 3085, 3092, 3171, 3484, 3554, 3575
Zero-point energy: 671 kJ/mol
Entropy at 298.15 K (vibrations below 60 cm^-1 counted as 60): 514.1 J/(mol K)
Rotational constants (GHz): 1.333, 0.211, 0.195

NN(/C=N/O)[C@@]1(/C=N/O)CCc2ccccc21, C11H14N4O2:

Harmonic vibrations (cm^-1): 52, 59, 62, 89, 105, 151, 176, 200, 213, 224, 244, 261, 308, 320, 332, 354, 366, 387, 389, 440, 449, 480, 518, 535, 575, 610, 661, 715, 748, 777, 790, 815, 864, 889, 924, 948, 962, 965, 972, 990, 995, 1003, 1008, 1032, 1044, 1083, 1111, 1151, 1171, 1186, 1216, 1224, 1245, 1265, 1277, 1296, 1304, 1318, 1329, 1341, 1352, 1356, 1434, 1453, 1480, 1493, 1498, 1516, 1634, 1653, 1686, 1695, 1705, 3046, 3050, 3099, 3129, 3138, 3171, 3177, 3182, 3193, 3206, 3425, 3537, 3845, 3854
Zero-point energy: 655 kJ/mol
Entropy at 298.15 K (vibrations below 60 cm^-1 counted as 60): 528.6 J/(mol K)
Rotational constants (GHz): 0.519, 0.431, 0.293

NN(/C=N/O)c1cc(C[N+](=O)[O-])c2c(S)nc(C(=O)O)nc2c1F, C11H9FN6O5S:

Harmonic vibrations (cm^-1): 15, 26, 45, 54, 66, 71, 74, 107, 113, 131, 150, 170, 195, 200, 204, 218, 256, 272, 285, 294, 318, 332, 357, 364, 369, 380, 384, 410, 460, 467, 478, 529, 535, 598, 612, 628, 630, 669, 692, 705, 717, 739, 750, 798, 818, 835, 854, 896, 906, 940, 943, 952, 960, 1011, 1027, 1034, 1062, 1155, 1187, 1213, 1248, 1262, 1286, 1303, 1325, 1329, 1344, 1358, 1363, 1393, 1409, 1424, 1441, 1470, 1480, 1507, 1521, 1584, 1617, 1618, 1666, 1690, 1711, 1854, 2704, 3093, 3162, 3223, 3232, 3460, 3533, 3642, 3851
Zero-point energy: 579 kJ/mol
Entropy at 298.15 K (vibrations below 60 cm^-1 counted as 60): 655.5 J/(mol K)
Rotational constants (GHz): 0.243, 0.165, 0.101